Calculated positions (bohr), a relaxed molecule. Atoms in the order of the SMILES, hydrogens last

# CN(C)[C@@H]1C=C[C@@H](C)C=C1

Double bonds: C5=C6, C9=C10

C7 [C@@H]: H20, C8, C9 clockwise seen from C6

25
CN(C)[C@@H]1C=C[C@@H](C)C=C1
C -5.223 -0.878 2.612
N -2.675 0.106 2.834
C -2.643 2.816 2.399
C -0.868 -1.269 1.222
C 1.773 -0.674 2.056
C 3.587 0.159 0.518
C 3.246 0.576 -2.263
C 5.128 -1.020 -3.778
C 0.593 0.038 -3.090
C -1.221 -0.818 -1.564
H -6.418 0.029 4.024
H -5.222 -2.904 2.971
H -6.085 -0.537 0.751
H -3.385 3.345 0.533
H -0.718 3.524 2.551
H -3.793 3.734 3.838
H -1.227 -3.269 1.614
H 2.147 -0.932 4.052
H 5.451 0.544 1.277
H 3.663 2.564 -2.672
H 4.788 -3.023 -3.444
H 7.066 -0.589 -3.225
H 4.937 -0.655 -5.796
H 0.183 0.327 -5.078
H -3.076 -1.200 -2.340